**Isomers, calculated (isolated molecules, 298.15 K)**

**C5H7NO2S (±1.7 kJ/mol)**

isomer: ΔH relative to the lowest isomer listed (kJ/mol)
- C=CCC(=O)O/N=C\S: 182.1
- C=CS(=O)(=O)CCC#N: 110.4
- COCSC(=O)CC#N: 67.1
- N#CCCC(=O)SCO: 3.6
- COC(=O)C[C@H](S)C#N: 0.0

**C13H19N3O2S2 (±1.3 kJ/mol)**

- CO[C@H]1CS[C@@]2(C)CCCC[C@]12NC(=O)c1cnns1: 13.0
- CO[C@H]1CS[C@]2(C)CCCC[C@@]12NC(=O)c1cnns1: 9.6
- CO[C@H]1CS[C@@]2(C)CCCC[C@@]12NC(=O)c1cnns1: 5.0
- CO[C@H]1CS[C@]2(C)CCCC[C@]12NC(=O)c1cnns1: 0.0

**C6H7NO3 (±1.9 kJ/mol)**

- CC(=O)CC=C=C[N+](=O)[O-]: 454.5
- CC#CC[C@H](N=O)C(=O)O: 355.6
- N#CC/C=C/CC(=O)OO: 309.3
- C#CCN(C(=O)O)[C@H]1CO1: 260.9
- COCc1cc(C=O)on1: 258.5
- COc1cc(C(C)=O)on1: 206.4
- C#CCN(C=O)CC(=O)O: 148.3
- COc1coc(C(C)=O)n1: 122.5
- CC(=O)[C@](O)(C#N)CC=O: 100.2
- C#C[C@H](CC(N)=O)C(=O)O: 82.2
- C=C[C@H]1C(=O)NC(=O)[C@@H]1O: 6.8
- CC(=O)OC(=O)CCC#N: 0.0

**C10H6FN9O2S (±1.4 kJ/mol)**

- ONc1cc(Oc2cnnnc2)c(/N=N\c2nnsn2)cc1F: 41.2
- ONc1cc(Oc2cnnnc2)c(/N=N/c2nnsn2)cc1F: 0.0

**C8H10N2 (±0.8 kJ/mol)**

- N[C@H]1C[C@@H]1c1ccncc1: 0.8
- N[C@H]1C[C@H]1c1ccncc1: 0.0

**C11H14F3NO (±3 kJ/mol)**

- C[N+](C)([O-])CCc1ccc(C(F)(F)F)cc1: 265.2
- CN(C)COCc1ccc(C(F)(F)F)cc1: 119.5
- COCC[C@H](N)c1ccc(C(F)(F)F)cc1: 84.0
- COC[C@H](N)Cc1ccc(C(F)(F)F)cc1: 78.0
- CN(C)[C@H](O)Cc1ccc(C(F)(F)F)cc1: 69.8
- COc1ccc([C@H](CN)CC(F)(F)F)cc1: 68.7
- NCC[C@H](CO)c1ccc(C(F)(F)F)cc1: 43.7
- NC[C@H](CO)Cc1ccc(C(F)(F)F)cc1: 41.7
- NC[C@H](COC(F)(F)F)Cc1ccccc1: 38.3
- CC(C)(C)c1cccc(N)c1OC(F)(F)F: 31.0
- CCC[C@](N)(O)c1ccc(C(F)(F)F)cc1: 6.1
- CC[C@](N)(O)Cc1ccc(C(F)(F)F)cc1: 0.0

**C12H12FN (±1 kJ/mol)**

- N#Cc1ccc([C@H]2CC[C@H]2CF)cc1: 7.5
- N#Cc1ccc([C@H]2CC[C@@H]2CF)cc1: 0.0

**C13H20FN5O3 (±1.3 kJ/mol)**

- CN(C)c1cn(C(=O)N[C@]2(C(C)(C)/C=N/O)[C@@H](F)[C@H]2O)cn1: 15.5
- CN(C)c1cn(C(=O)N[C@]2(C(C)(C)/C=N\O)[C@@H](O)[C@@H]2F)cn1: 4.3
- CN(C)c1cn(C(=O)N[C@]2(C(C)(C)/C=N\O)[C@H](O)[C@H]2F)cn1: 4.0
- CN(C)c1cn(C(=O)N[C@]2(C(C)(C)/C=N/O)[C@H](O)[C@H]2F)cn1: 0.0